Calculated isomers (gas phase, 298.15 K, machine-learned potential, ±0.3 kcal/mol)

C15H23NSi

isomer	enthalpy above the lowest of these (kcal/mol)
C=Cn1ccc2c1[C@H]1CCCC[C@@]21[Si](C)(C)C	0.0
C=Cn1ccc2c1[C@H]1CCCC[C@]21[Si](C)(C)C	17.6

C7H12O2

isomer	enthalpy above the lowest of these (kcal/mol)
C1CO[C@H]2OCC[C@H]2C1	0.0
C1CO[C@H]2OCC[C@@H]2C1	5.2

C14H26N2O

isomer	enthalpy above the lowest of these (kcal/mol)
CN[C@H]1C[C@]1(/C=N/O)CCCC1CCCCC1	0.0
CN[C@H]1C[C@@]1(/C=N\O)CCCC1CCCCC1	2.7
CN[C@H]1C[C@@]1(/C=N/O)CCCC1CCCCC1	3.2
CN[C@H]1C[C@]1(/C=N\O)CCCC1CCCCC1	3.7

C13H18N4O

isomer	enthalpy above the lowest of these (kcal/mol)
O=C(Nc1cncnc1)[C@H]1NCC[C@@H]2CCC[C@@H]21	0.0
O=C(Nc1cncnc1)[C@H]1NCC[C@H]2CCC[C@H]21	0.3
O=C(Nc1cncnc1)[C@H]1NCC[C@H]2CCC[C@@H]21	0.3
O=C(Nc1cncnc1)[C@H]1NCC[C@@H]2CCC[C@H]21	2.7

C13H24N4O6

isomer	enthalpy above the lowest of these (kcal/mol)
COC(=O)NC(=O)C[C@]1(NO)CCCCC[C@@H](N(N)C(=O)O)C1	0.0
COC(=O)NC(=O)C[C@]1(NO)CCCCC[C@H](N(N)C(=O)O)C1	3.8

C12H14F3N3O3S2

isomer	enthalpy above the lowest of these (kcal/mol)
C#CCS(=O)(=O)[C@H]1C[C@H]([C@H](O)n2cnnc2C(F)(F)F)CCS1	0.0
C#CCS(=O)(=O)[C@H]1C[C@@H]([C@H](O)n2cnnc2C(F)(F)F)CCS1	1.9
C#CCS(=O)(=O)[C@H]1C[C@H]([C@@H](O)n2cnnc2C(F)(F)F)CCS1	2.8
C#CCS(=O)(=O)[C@H]1C[C@@H]([C@@H](O)n2cnnc2C(F)(F)F)CCS1	3.3

C13H18N2O9

isomer	enthalpy above the lowest of these (kcal/mol)
O=C[C@]12N[C@H](C(=O)O[C@H]3CCCCCCO3)O[C@H]1O[C@H]([N+](=O)[O-])O2	0.0
O=C[C@]12N[C@H](C(=O)O[C@@H]3CCCCCCO3)O[C@H]1O[C@@H]([N+](=O)[O-])O2	3.1
O=C[C@]12N[C@H](C(=O)O[C@H]3CCCCCCO3)O[C@@H]1O[C@H]([N+](=O)[O-])O2	39.4
O=C[C@]12N[C@H](C(=O)O[C@@H]3CCCCCCO3)O[C@@H]1O[C@H]([N+](=O)[O-])O2	40.0

C7H15O6PS

isomer	enthalpy above the lowest of these (kcal/mol)
COP(=O)(OC)OC/C=C/CS(C)(=O)=O	0.0
COP(=O)(OC)OC/C=C\CS(C)(=O)=O	2.3